Enthalpies of isomers, calculated (isolated molecules, 298.15 K)

C8H12O2SSi (±0.5 kcal/mol):

isomer	enthalpy above the lowest of these (kcal/mol)
CSCO[SiH2]Oc1ccccc1	0.0
CC(=O)C[SiH2]OCc1cccs1	25.4
CS(=O)(=O)C[SiH2]c1ccccc1	45.3
CS(=O)(=O)[SiH2]Cc1ccccc1	48.8
CS(=O)(=O)[C@@H]([SiH3])c1ccccc1	51.9

C13H15NO2 (±0.7 kcal/mol):

isomer	enthalpy above the lowest of these (kcal/mol)
CC[C@@H]1C(=O)NC(=O)[C@H]1Cc1ccccc1	0.0
NC(=O)[C@@H]1C[C@@H](c2ccccc2)CCC1=O	9.1
NC(=O)[C@@H]1CCC(=O)[C@@H](c2ccccc2)C1	11.7
CC(=O)N[C@@H]1CC[C@@H](c2ccccc2)C1=O	15.9

C10H12O2S (±0.2 kcal/mol):

isomer	enthalpy above the lowest of these (kcal/mol)
C/C(=C\S(C)(=O)=O)c1ccccc1	0.0
C/C(=C/S(C)(=O)=O)c1ccccc1	0.4

C12H18N2O2 (±0.7 kcal/mol):

isomer	enthalpy above the lowest of these (kcal/mol)
COCCNC(=O)[C@@H](N)Cc1ccccc1	0.0
CN(C)COC(=O)c1cccc(N(C)C)c1	8.9
COc1ccc(CN(C=O)CN(C)C)cc1	16.0
CC(=O)N[C@@H]1[C@H](Oc2ccc[nH]2)[C@H]1C(C)C	19.5
CO/C(Cc1ccc(OC)cc1)=N/CCN	22.5
C#C[C@@H]1C[C@H](C(N)=O)N(CC)[C@@](C)(C=O)C1	34.7

C15H24N4O5 (±0.3 kcal/mol):

isomer	enthalpy above the lowest of these (kcal/mol)
C=CC[C@]1(OC)C[C@@](C(=O)[C@@]23CN[C@]2(NN)CCCO3)([N+](=O)[O-])C1	0.0
C=CC[C@]1(OC)C[C@](C(=O)[C@@]23CN[C@]2(NN)CCCO3)([N+](=O)[O-])C1	1.3
C=CC[C@]1(OC)C[C@@](C(=O)[C@@]23CN[C@@]2(NN)CCCO3)([N+](=O)[O-])C1	19.2
C=CC[C@]1(OC)C[C@](C(=O)[C@@]23CN[C@@]2(NN)CCCO3)([N+](=O)[O-])C1	19.4

C5H8O3S (±0.19 kcal/mol):

isomer	enthalpy above the lowest of these (kcal/mol)
COC(=O)C/C(O)=C/S	0.0
COC(=O)C/C(O)=C\S	1.6